Tautomeric equilibria (computed, isolated molecules, 298.15 K, from a machine-learned potential, ±0.6 kcal/mol)

{"tautomer_a": "C=C(O)NC1CCC(=C(O)O)CC1", "tautomer_b": "CC(=O)NC1CCC(C(=O)O)CC1", "delta_h_a_to_b_kcal_per_mol": -50.5, "delta_g_a_to_b_kcal_per_mol": -50.5}
{"tautomer_a": "C=C(O)NC1CCC(C(=O)O)CC1", "tautomer_b": "CC(=O)NC1CCC(C(=O)O)CC1", "delta_h_a_to_b_kcal_per_mol": -25.3, "delta_g_a_to_b_kcal_per_mol": -26.2}
{"tautomer_a": "CC(O)=NC1CCC(=C(O)O)CC1", "tautomer_b": "CC(=O)NC1CCC(C(=O)O)CC1", "delta_h_a_to_b_kcal_per_mol": -40.4, "delta_g_a_to_b_kcal_per_mol": -40.3}
{"tautomer_a": "CC(=O)NC1CCC(=C(O)O)CC1", "tautomer_b": "CC(=O)NC1CCC(C(=O)O)CC1", "delta_h_a_to_b_kcal_per_mol": -25.5, "delta_g_a_to_b_kcal_per_mol": -24.7}
{"tautomer_a": "C=C(O)NC1CCC(C(C)(C)C)CC1", "tautomer_b": "CC(=O)NC1CCC(C(C)(C)C)CC1", "delta_h_a_to_b_kcal_per_mol": -24.8, "delta_g_a_to_b_kcal_per_mol": -25.8}
{"tautomer_a": "CC(O)=NC1CCC(C(C)(C)C)CC1", "tautomer_b": "CC(=O)NC1CCC(C(C)(C)C)CC1", "delta_h_a_to_b_kcal_per_mol": -13.0, "delta_g_a_to_b_kcal_per_mol": -13.4}
{"tautomer_a": "C=C(O)NC1CCC(=C(N)O)CC1", "tautomer_b": "CC(=O)NC1CCC(C(N)=O)CC1", "delta_h_a_to_b_kcal_per_mol": -48.7, "delta_g_a_to_b_kcal_per_mol": -50.2}
{"tautomer_a": "CC(O)=NC1CCC(C(=N)O)CC1", "tautomer_b": "CC(=O)NC1CCC(C(N)=O)CC1", "delta_h_a_to_b_kcal_per_mol": -25.3, "delta_g_a_to_b_kcal_per_mol": -27.0}
{"tautomer_a": "C=C(O)NC1CCC(C(N)=O)CC1", "tautomer_b": "CC(=O)NC1CCC(C(N)=O)CC1", "delta_h_a_to_b_kcal_per_mol": -24.6, "delta_g_a_to_b_kcal_per_mol": -25.4}
{"tautomer_a": "CC(=O)NC1CCC(C(=N)O)CC1", "tautomer_b": "CC(=O)NC1CCC(C(N)=O)CC1", "delta_h_a_to_b_kcal_per_mol": -11.5, "delta_g_a_to_b_kcal_per_mol": -12.2}
{"tautomer_a": "CC(O)=NC1CCC(CO)CC1", "tautomer_b": "CC(=O)NC1CCC(CO)CC1", "delta_h_a_to_b_kcal_per_mol": -12.9, "delta_g_a_to_b_kcal_per_mol": -13.4}
{"tautomer_a": "C=C(O)NC1CCC(CO)CC1", "tautomer_b": "CC(=O)NC1CCC(CO)CC1", "delta_h_a_to_b_kcal_per_mol": -25.4, "delta_g_a_to_b_kcal_per_mol": -26.4}
{"tautomer_a": "C=C(O)NC1CCC(N)CC1", "tautomer_b": "CC(=O)NC1CCC(N)CC1", "delta_h_a_to_b_kcal_per_mol": -24.7, "delta_g_a_to_b_kcal_per_mol": -25.7}
{"tautomer_a": "CC(O)=NC1CCC(N)CC1", "tautomer_b": "CC(=O)NC1CCC(N)CC1", "delta_h_a_to_b_kcal_per_mol": -13.9, "delta_g_a_to_b_kcal_per_mol": -14.4}
{"tautomer_a": "CC(O)=NC1CCC(S)CC1", "tautomer_b": "CC(=O)NC1CCC(S)CC1", "delta_h_a_to_b_kcal_per_mol": -14.4, "delta_g_a_to_b_kcal_per_mol": -15.1}
{"tautomer_a": "C=C(O)NC1CCC(S)CC1", "tautomer_b": "CC(=O)NC1CCC(S)CC1", "delta_h_a_to_b_kcal_per_mol": -25.0, "delta_g_a_to_b_kcal_per_mol": -25.9}